# Computed torsional energies of CC(=O)/C=C/CBr (gas phase, the rest relaxed at each angle, atoms numbered as in the SMILES, hydrogens last, ±0.004 eV)

{"c4_c5_c6_br7_angle_degrees": -165, "torsional_energy_ev": 0.102}
{"c4_c5_c6_br7_angle_degrees": -150, "torsional_energy_ev": 0.058}
{"c4_c5_c6_br7_angle_degrees": -135, "torsional_energy_ev": 0.019}
{"c4_c5_c6_br7_angle_degrees": -120, "torsional_energy_ev": 0.000}
{"c4_c5_c6_br7_angle_degrees": -105, "torsional_energy_ev": 0.008}
{"c4_c5_c6_br7_angle_degrees": -90, "torsional_energy_ev": 0.041}
{"c4_c5_c6_br7_angle_degrees": -75, "torsional_energy_ev": 0.087}
{"c4_c5_c6_br7_angle_degrees": -60, "torsional_energy_ev": 0.120}
{"c4_c5_c6_br7_angle_degrees": -45, "torsional_energy_ev": 0.119}
{"c4_c5_c6_br7_angle_degrees": -30, "torsional_energy_ev": 0.094}
{"c4_c5_c6_br7_angle_degrees": -15, "torsional_energy_ev": 0.070}
{"c4_c5_c6_br7_angle_degrees": 0, "torsional_energy_ev": 0.060}
{"c4_c5_c6_br7_angle_degrees": 15, "torsional_energy_ev": 0.070}
{"c4_c5_c6_br7_angle_degrees": 30, "torsional_energy_ev": 0.094}
{"c4_c5_c6_br7_angle_degrees": 45, "torsional_energy_ev": 0.119}
{"c4_c5_c6_br7_angle_degrees": 60, "torsional_energy_ev": 0.120}
{"c4_c5_c6_br7_angle_degrees": 75, "torsional_energy_ev": 0.087}
{"c4_c5_c6_br7_angle_degrees": 90, "torsional_energy_ev": 0.041}
{"c4_c5_c6_br7_angle_degrees": 105, "torsional_energy_ev": 0.008}
{"c4_c5_c6_br7_angle_degrees": 120, "torsional_energy_ev": 0.000}
{"c4_c5_c6_br7_angle_degrees": 135, "torsional_energy_ev": 0.019}
{"c4_c5_c6_br7_angle_degrees": 150, "torsional_energy_ev": 0.058}
{"c4_c5_c6_br7_angle_degrees": 165, "torsional_energy_ev": 0.102}
{"c4_c5_c6_br7_angle_degrees": 180, "torsional_energy_ev": 0.123}